# Conformers, computed (isolated molecules, atoms numbered as in the SMILES, hydrogens last, ±0.4 kJ/mol)

## C#C[C@@H]1CCCN(/C=N/O[P@](C)CNN)[C@@H]([C@@H](O)B(O)O)C1

conformer: shape | ΔE (kJ/mol)
1: C6-N7-C8-N9 2°; C8-N9-O10-P11 146°; N9-O10-P11-C12 50°; O10-P11-C13-N14 -66°; P11-C13-N14-N15 180°; hydrogen bond O21-H···O18 2.11 Å | 0.00
2: C6-N7-C8-N9 -161°; C8-N9-O10-P11 177°; N9-O10-P11-C12 48°; O10-P11-C13-N14 169°; P11-C13-N14-N15 175°; hydrogen bond O21-H···O18 2.15 Å | 3.58
3: C6-N7-C8-N9 -169°; C8-N9-O10-P11 162°; N9-O10-P11-C12 180°; O10-P11-C13-N14 -74°; P11-C13-N14-N15 -63°; hydrogen bond O18-H···O21 2.17 Å | 15.31
4: C6-N7-C8-N9 -161°; C8-N9-O10-P11 165°; N9-O10-P11-C12 50°; O10-P11-C13-N14 -175°; P11-C13-N14-N15 -82°; hydrogen bond O21-H···O18 2.17 Å | 22.95
5: C6-N7-C8-N9 4°; C8-N9-O10-P11 170°; N9-O10-P11-C12 55°; O10-P11-C13-N14 -166°; P11-C13-N14-N15 67°; hydrogen bond O18-H···O21 2.13 Å | 23.13

## O=C(O)[C@@H]1NC[C@@H]2CCC[C@@H]2O1

1: O1-C2-O3-H13 2°; O1-C2-C4-N5 35°; C2 on C4 equatorial; C8 on C7 axial; C10 on C11 equatorial | 0.00
2: O1-C2-O3-H13 177°; O1-C2-C4-N5 -51°; C2 on C4 equatorial; C8 on C7 axial; C10 on C11 equatorial; hydrogen bond O3-H···O12 1.91 Å | 0.56
3: O1-C2-O3-H13 0°; O1-C2-C4-N5 -125°; C2 on C4 equatorial; C8 on C7 axial; C10 on C11 equatorial | 2.95
4: O1-C2-O3-H13 -176°; O1-C2-C4-N5 151°; C2 on C4 equatorial; C8 on C7 axial; C10 on C11 equatorial; hydrogen bond O3-H···N5 2.02 Å | 8.12
5: O1-C2-O3-H13 176°; O1-C2-C4-N5 -142°; C2 on C4 equatorial; C8 on C7 axial; C10 on C11 equatorial; hydrogen bond O3-H···N5 2.11 Å | 13.62

## O=C(O)[C@@H]1NC[C@@H]2CCC[C@H]2O1

1: O1-C2-O3-H13 -174°; O1-C2-C4-N5 151°; C2 on C4 axial; C8 on C7 equatorial; C10 on C11 equatorial; hydrogen bond O3-H···N5 1.99 Å | 0.00
2: O1-C2-O3-H13 -1°; O1-C2-C4-N5 64°; C2 on C4 axial; C8 on C7 equatorial; C10 on C11 equatorial | 6.36
3: O1-C2-O3-H13 174°; O1-C2-C4-N5 -21°; C2 on C4 axial; C8 on C7 equatorial; C10 on C11 equatorial; hydrogen bond O3-H···O12 2.00 Å | 7.45
4: O1-C2-O3-H13 0°; O1-C2-C4-N5 -23°; C2 on C4 axial; C8 on C7 equatorial; C10 on C11 equatorial | 11.56

## O=C(O)[C@@H]1NC[C@H]2CCC[C@@H]2O1

1: O1-C2-O3-H13 2°; O1-C2-C4-N5 32°; C2 on C4 equatorial; C8 on C7 equatorial; C10 on C11 equatorial | 0.00
2: O1-C2-O3-H13 177°; O1-C2-C4-N5 -53°; C2 on C4 equatorial; C8 on C7 equatorial; C10 on C11 equatorial; hydrogen bond O3-H···O12 1.92 Å | 3.00
3: O1-C2-O3-H13 0°; O1-C2-C4-N5 -131°; C2 on C4 equatorial; C8 on C7 equatorial; C10 on C11 equatorial | 3.42
4: O1-C2-O3-H13 -176°; O1-C2-C4-N5 151°; C2 on C4 equatorial; C8 on C7 equatorial; C10 on C11 equatorial; hydrogen bond O3-H···N5 2.02 Å | 8.67

## COc1ccc(C(=O)Cc2ccc(Cl)cc2)cc1

1: C1-O2-C3-C4 180°; C5-C6-C7-O8 -4°; C6-C7-C9-C10 76°; C7-C9-C10-C11 48° | 0.00
2: C1-O2-C3-C4 -1°; C5-C6-C7-O8 175°; C6-C7-C9-C10 77°; C7-C9-C10-C11 45° | 0.05
3: C1-O2-C3-C4 180°; C5-C6-C7-O8 -3°; C6-C7-C9-C10 74°; C7-C9-C10-C11 45° | 0.10
4: C1-O2-C3-C4 -1°; C5-C6-C7-O8 -4°; C6-C7-C9-C10 77°; C7-C9-C10-C11 -132° | 0.13
5: C1-O2-C3-C4 179°; C5-C6-C7-O8 178°; C6-C7-C9-C10 -74°; C7-C9-C10-C11 -49° | 0.31

## O=C(Cn1cnnn1)[C@@H]1CO[C@@H]2CCC[C@@H]21

1: O1-C2-C3-N4 154°; C2-C3-N4-C5 92°; O1-C2-C9-C10 17° | 0.00
2: O1-C2-C3-N4 81°; C2-C3-N4-C5 -67°; O1-C2-C9-C10 7° | 1.48
3: O1-C2-C3-N4 48°; C2-C3-N4-C5 -67°; O1-C2-C9-C10 6° | 3.14
4: O1-C2-C3-N4 -31°; C2-C3-N4-C5 69°; O1-C2-C9-C10 -149° | 3.60
5: O1-C2-C3-N4 -68°; C2-C3-N4-C5 72°; O1-C2-C9-C10 -1° | 8.76